Computed tautomers (isolated molecules, 298.15 K, machine-learned potential, ±0.4 kcal/mol)

{"tautomer_a": "O=C1OC(=CO)CC1C(F)(F)F", "tautomer_b": "O=CC1CC(C(F)(F)F)C(=O)O1", "delta_h_a_to_b_kcal_per_mol": -5.1, "delta_g_a_to_b_kcal_per_mol": -5.4}
{"tautomer_a": "O=CC1CC(C(F)(F)F)=C(O)O1", "tautomer_b": "O=CC1CC(C(F)(F)F)C(=O)O1", "delta_h_a_to_b_kcal_per_mol": -18.9, "delta_g_a_to_b_kcal_per_mol": -18.8}
{"tautomer_a": "OC=C1CC(C(F)(F)F)=C(O)O1", "tautomer_b": "O=CC1CC(C(F)(F)F)C(=O)O1", "delta_h_a_to_b_kcal_per_mol": -24.5, "delta_g_a_to_b_kcal_per_mol": -24.6}
{"tautomer_a": "O=CC1CC(Cc2ccccc2)=C(O)O1", "tautomer_b": "O=CC1CC(Cc2ccccc2)C(=O)O1", "delta_h_a_to_b_kcal_per_mol": -22.9, "delta_g_a_to_b_kcal_per_mol": -22.4}
{"tautomer_a": "OC=C1CC(Cc2ccccc2)=C(O)O1", "tautomer_b": "O=CC1CC(Cc2ccccc2)C(=O)O1", "delta_h_a_to_b_kcal_per_mol": -28.5, "delta_g_a_to_b_kcal_per_mol": -28.2}
{"tautomer_a": "O=C1OC(=CO)CC1Cc1ccccc1", "tautomer_b": "O=CC1CC(Cc2ccccc2)C(=O)O1", "delta_h_a_to_b_kcal_per_mol": -5.5, "delta_g_a_to_b_kcal_per_mol": -5.8}
{"tautomer_a": "OC=C1CC(Cl)=C(O)O1", "tautomer_b": "O=CC1CC(Cl)C(=O)O1", "delta_h_a_to_b_kcal_per_mol": -27.7, "delta_g_a_to_b_kcal_per_mol": -27.3}
{"tautomer_a": "O=C1OC(=CO)CC1Cl", "tautomer_b": "O=CC1CC(Cl)C(=O)O1", "delta_h_a_to_b_kcal_per_mol": -5.7, "delta_g_a_to_b_kcal_per_mol": -5.8}
{"tautomer_a": "O=CC1CC(Cl)=C(O)O1", "tautomer_b": "O=CC1CC(Cl)C(=O)O1", "delta_h_a_to_b_kcal_per_mol": -21.9, "delta_g_a_to_b_kcal_per_mol": -21.4}
{"tautomer_a": "O=CC1=C(O)OC(Cl)C1", "tautomer_b": "O=CC1CC(Cl)OC1=O", "delta_h_a_to_b_kcal_per_mol": -8.7, "delta_g_a_to_b_kcal_per_mol": -9.6}
{"tautomer_a": "O=C1OC(Cl)CC1=CO", "tautomer_b": "O=CC1CC(Cl)OC1=O", "delta_h_a_to_b_kcal_per_mol": 0.6, "delta_g_a_to_b_kcal_per_mol": -0.2}
{"tautomer_a": "O=C1OC(S)CC1=CO", "tautomer_b": "O=CC1CC(S)OC1=O", "delta_h_a_to_b_kcal_per_mol": 0.8, "delta_g_a_to_b_kcal_per_mol": -0.1}
{"tautomer_a": "O=CC1=C(O)OC(S)C1", "tautomer_b": "O=CC1CC(S)OC1=O", "delta_h_a_to_b_kcal_per_mol": -8.1, "delta_g_a_to_b_kcal_per_mol": -8.9}
{"tautomer_a": "O=CC1CC(=[N+]([O-])O)OC1=O", "tautomer_b": "O=CC1CC([N+](=O)[O-])OC1=O", "delta_h_a_to_b_kcal_per_mol": -16.9, "delta_g_a_to_b_kcal_per_mol": -16.5}
{"tautomer_a": "O=CC1=C(O)OC([N+](=O)[O-])C1", "tautomer_b": "O=CC1CC([N+](=O)[O-])OC1=O", "delta_h_a_to_b_kcal_per_mol": -9.5, "delta_g_a_to_b_kcal_per_mol": -10.3}
{"tautomer_a": "O=C1OC(=[N+]([O-])O)CC1=CO", "tautomer_b": "O=CC1CC([N+](=O)[O-])OC1=O", "delta_h_a_to_b_kcal_per_mol": -14.4, "delta_g_a_to_b_kcal_per_mol": -14.9}
{"tautomer_a": "O=CC1C=C([NH+]([O-])O)OC1=O", "tautomer_b": "O=CC1CC([N+](=O)[O-])OC1=O", "delta_h_a_to_b_kcal_per_mol": -40.4, "delta_g_a_to_b_kcal_per_mol": -39.8}
{"tautomer_a": "O=C1OC(c2ccccc2)CC1=CO", "tautomer_b": "O=CC1CC(c2ccccc2)OC1=O", "delta_h_a_to_b_kcal_per_mol": 0.7, "delta_g_a_to_b_kcal_per_mol": -0.2}
{"tautomer_a": "O=CC1=C(O)OC(c2ccccc2)C1", "tautomer_b": "O=CC1CC(c2ccccc2)OC1=O", "delta_h_a_to_b_kcal_per_mol": -8.1, "delta_g_a_to_b_kcal_per_mol": -9.0}
{"tautomer_a": "O=C1CCC(=CO)O1", "tautomer_b": "O=CC1CCC(=O)O1", "delta_h_a_to_b_kcal_per_mol": -5.2, "delta_g_a_to_b_kcal_per_mol": -5.4}
{"tautomer_a": "O=CC1CC=C(O)O1", "tautomer_b": "O=CC1CCC(=O)O1", "delta_h_a_to_b_kcal_per_mol": -23.5, "delta_g_a_to_b_kcal_per_mol": -23.2}
{"tautomer_a": "OC=C1CC=C(O)O1", "tautomer_b": "O=CC1CCC(=O)O1", "delta_h_a_to_b_kcal_per_mol": -29.6, "delta_g_a_to_b_kcal_per_mol": -29.2}
{"tautomer_a": "C#CC(=O)C=C(O)O", "tautomer_b": "C#CC(=O)CC(=O)O", "delta_h_a_to_b_kcal_per_mol": -3.2, "delta_g_a_to_b_kcal_per_mol": -4.6}
{"tautomer_a": "C#CC(O)=CC(=O)O", "tautomer_b": "C#CC(=O)CC(=O)O", "delta_h_a_to_b_kcal_per_mol": 4.1, "delta_g_a_to_b_kcal_per_mol": 2.8}
{"tautomer_a": "C=CC=C(O)CC(=O)O", "tautomer_b": "C=CCC(=O)CC(=O)O", "delta_h_a_to_b_kcal_per_mol": -3.0, "delta_g_a_to_b_kcal_per_mol": -3.4}
{"tautomer_a": "C=CCC(=O)C=C(O)O", "tautomer_b": "C=CCC(=O)CC(=O)O", "delta_h_a_to_b_kcal_per_mol": -3.9, "delta_g_a_to_b_kcal_per_mol": -4.7}
{"tautomer_a": "C=CC=C(O)C=C(O)O", "tautomer_b": "C=CCC(=O)CC(=O)O", "delta_h_a_to_b_kcal_per_mol": -21.0, "delta_g_a_to_b_kcal_per_mol": -21.1}
{"tautomer_a": "CC=CC(O)=CC(=O)O", "tautomer_b": "C=CCC(=O)CC(=O)O", "delta_h_a_to_b_kcal_per_mol": 8.6, "delta_g_a_to_b_kcal_per_mol": 7.8}
{"tautomer_a": "CS(=O)(=O)C(=O)C=C(O)O", "tautomer_b": "CS(=O)(=O)C(=O)CC(=O)O", "delta_h_a_to_b_kcal_per_mol": -4.5, "delta_g_a_to_b_kcal_per_mol": -5.3}
{"tautomer_a": "CS(=O)(=O)C(O)=CC(=O)O", "tautomer_b": "CS(=O)(=O)C(=O)CC(=O)O", "delta_h_a_to_b_kcal_per_mol": -1.1, "delta_g_a_to_b_kcal_per_mol": -2.1}
{"tautomer_a": "N#CC(O)=CC(=O)O", "tautomer_b": "N#CC(=O)CC(=O)O", "delta_h_a_to_b_kcal_per_mol": 4.8, "delta_g_a_to_b_kcal_per_mol": 3.4}
{"tautomer_a": "N#CC(=O)C=C(O)O", "tautomer_b": "N#CC(=O)CC(=O)O", "delta_h_a_to_b_kcal_per_mol": -2.1, "delta_g_a_to_b_kcal_per_mol": -3.7}